Conformers of C=CC(C=C)S/C=C\C(C)(C)C, calculated (gas phase, atoms numbered as in the SMILES, hydrogens last, from a machine-learned potential, ±0.4 kJ/mol)

conformer: shape, ΔE (kJ/mol)
1: C1-C2-C3-C4 -117°; C2-C3-C4-C5 2°; C2-C3-S6-C7 69°; C3-S6-C7-C8 -159°; C7-C8-C9-C10 -57°, 0.00
2: C1-C2-C3-C4 126°; C2-C3-C4-C5 -125°; C2-C3-S6-C7 179°; C3-S6-C7-C8 -177°; C7-C8-C9-C10 -59°, 0.12
3: C1-C2-C3-C4 4°; C2-C3-C4-C5 -123°; C2-C3-S6-C7 167°; C3-S6-C7-C8 -180°; C7-C8-C9-C10 -3°, 1.56
4: C1-C2-C3-C4 118°; C2-C3-C4-C5 121°; C2-C3-S6-C7 65°; C3-S6-C7-C8 177°; C7-C8-C9-C10 180°, 2.88